Computed conformers (gas phase, atoms numbered as in the SMILES, hydrogens last, ±0.1 kcal/mol)

**Cc1n[nH]nc1N(CCCc1scc2ncccc12)c1nncs1**

conformer,shape,ΔE (kcal/mol)
1,N5-C6-N7-C8 -40°; C6-N7-C8-C9 -62°; N7-C8-C9-C10 -55°; C8-C9-C10-C11 -52°; C9-C10-C11-S12 -65°,0.00
2,N5-C6-N7-C8 122°; C6-N7-C8-C9 -103°; N7-C8-C9-C10 62°; C8-C9-C10-C11 63°; C9-C10-C11-S12 -113°,0.66
3,N5-C6-N7-C8 144°; C6-N7-C8-C9 -58°; N7-C8-C9-C10 -61°; C8-C9-C10-C11 80°; C9-C10-C11-S12 -122°,0.89
4,N5-C6-N7-C8 140°; C6-N7-C8-C9 -78°; N7-C8-C9-C10 173°; C8-C9-C10-C11 -62°; C9-C10-C11-S12 -79°,1.33
5,N5-C6-N7-C8 43°; C6-N7-C8-C9 63°; N7-C8-C9-C10 61°; C8-C9-C10-C11 -173°; C9-C10-C11-S12 -104°,1.97

**CC(=O)[C@H]1CCN(C=O)C(=O)C1**

conformer,shape,ΔE (kcal/mol)
1,C1-C2-C4-C5 88°; C6-N7-C8-O9 1°,0.00
2,C1-C2-C4-C5 155°; C6-N7-C8-O9 2°,1.17
3,C1-C2-C4-C5 154°; C6-N7-C8-O9 -3°,2.05
4,C1-C2-C4-C5 71°; C6-N7-C8-O9 -2°,2.43
5,C1-C2-C4-C5 -45°; C6-N7-C8-O9 2°,3.40

**CC(=O)N[C@H]1CC[C@@H]1Cc1ccccc1**

conformer,shape,ΔE (kcal/mol)
1,C1-C2-N4-C5 176°; C2-N4-C5-C6 128°; C7-C8-C9-C10 -173°; C8-C9-C10-C11 -86°,0.00
2,C1-C2-N4-C5 -179°; C2-N4-C5-C6 164°; C7-C8-C9-C10 -48°; C8-C9-C10-C11 -87°,0.23
3,C1-C2-N4-C5 -172°; C2-N4-C5-C6 -59°; C7-C8-C9-C10 -162°; C8-C9-C10-C11 -71°,0.87
4,C1-C2-N4-C5 -179°; C2-N4-C5-C6 161°; C7-C8-C9-C10 69°; C8-C9-C10-C11 85°,1.41
5,C1-C2-N4-C5 8°; C2-N4-C5-C6 101°; C7-C8-C9-C10 -58°; C8-C9-C10-C11 -90°,2.83

**C#CC[C@]1(Cl)CSS[C@H]1Cl**

conformer,shape,ΔE (kcal/mol)
1,C2-C3-C4-Cl5 -70°,0.00
2,C2-C3-C4-Cl5 179°,0.52
3,C2-C3-C4-Cl5 63°,0.76
4,C2-C3-C4-Cl5 61°,1.90
5,C2-C3-C4-Cl5 -55°,6.31

**C#CC[C@]1(Cl)CSS[C@@H]1Cl**

conformer,shape,ΔE (kcal/mol)
1,C2-C3-C4-Cl5 -65°,0.00
2,C2-C3-C4-Cl5 69°,0.04
3,C2-C3-C4-Cl5 180°,0.80
4,C2-C3-C4-Cl5 157°,3.00
5,C2-C3-C4-Cl5 -41°,3.99

**Fc1ccc(CCOc2ccccc2)cc1**

conformer,shape,ΔE (kcal/mol)
1,C4-C5-C6-C7 -87°; C5-C6-C7-O8 179°; C6-C7-O8-C9 -179°; C7-O8-C9-C10 -2°,0.00
2,C4-C5-C6-C7 90°; C5-C6-C7-O8 66°; C6-C7-O8-C9 -177°; C7-O8-C9-C10 -4°,0.16
3,C4-C5-C6-C7 -97°; C5-C6-C7-O8 -67°; C6-C7-O8-C9 177°; C7-O8-C9-C10 -178°,0.17
4,C4-C5-C6-C7 -95°; C5-C6-C7-O8 -67°; C6-C7-O8-C9 173°; C7-O8-C9-C10 -175°,0.18